## Computed conformers (isolated molecules, atoms numbered as in the SMILES, hydrogens last, from a machine-learned potential, ±0.4 kJ/mol)

### C=CC(C=C)O/C=C\N(C)C

conformer: shape | relative energy (kJ/mol)
1: C1-C2-C3-C4 -114°; C2-C3-C4-C5 -120°; C2-C3-O6-C7 -69°; C3-O6-C7-C8 155°; C7-C8-N9-C10 -157° | 0.0
2: C1-C2-C3-C4 115°; C2-C3-C4-C5 121°; C2-C3-O6-C7 73°; C3-O6-C7-C8 158°; C7-C8-N9-C10 -13° | 0.0
3: C1-C2-C3-C4 -117°; C2-C3-C4-C5 19°; C2-C3-O6-C7 -71°; C3-O6-C7-C8 151°; C7-C8-N9-C10 -158° | 1.2
4: C1-C2-C3-C4 110°; C2-C3-C4-C5 111°; C2-C3-O6-C7 -77°; C3-O6-C7-C8 172°; C7-C8-N9-C10 -165° | 2.0
5: C1-C2-C3-C4 120°; C2-C3-C4-C5 121°; C2-C3-O6-C7 -166°; C3-O6-C7-C8 61°; C7-C8-N9-C10 51° | 3.2

### C=CC(C=C)O/C=C\c1ccc(F)cc1

1: C1-C2-C3-C4 -122°; C2-C3-C4-C5 -117°; C2-C3-O6-C7 164°; C3-O6-C7-C8 171°; C7-C8-C9-C10 176° | 0.0
2: C1-C2-C3-C4 124°; C2-C3-C4-C5 115°; C2-C3-O6-C7 -166°; C3-O6-C7-C8 -176°; C7-C8-C9-C10 -173° | 0.0
3: C1-C2-C3-C4 -128°; C2-C3-C4-C5 119°; C2-C3-O6-C7 156°; C3-O6-C7-C8 164°; C7-C8-C9-C10 -2° | 0.6
4: C1-C2-C3-C4 -17°; C2-C3-C4-C5 118°; C2-C3-O6-C7 -164°; C3-O6-C7-C8 -171°; C7-C8-C9-C10 179° | 0.9
5: C1-C2-C3-C4 113°; C2-C3-C4-C5 111°; C2-C3-O6-C7 66°; C3-O6-C7-C8 176°; C7-C8-C9-C10 172° | 0.9

### C=CC(C=C)O/C=C/c1ccncc1

1: C1-C2-C3-C4 -112°; C2-C3-C4-C5 -112°; C2-C3-O6-C7 -157°; C3-O6-C7-C8 -8°; C7-C8-C9-C10 -20° | 0.0
2: C1-C2-C3-C4 -20°; C2-C3-C4-C5 106°; C2-C3-O6-C7 -160°; C3-O6-C7-C8 -5°; C7-C8-C9-C10 158° | 0.8
3: C1-C2-C3-C4 118°; C2-C3-C4-C5 116°; C2-C3-O6-C7 -170°; C3-O6-C7-C8 -173°; C7-C8-C9-C10 13° | 1.3
4: C1-C2-C3-C4 117°; C2-C3-C4-C5 -126°; C2-C3-O6-C7 -82°; C3-O6-C7-C8 9°; C7-C8-C9-C10 19° | 1.8
5: C1-C2-C3-C4 29°; C2-C3-C4-C5 -115°; C2-C3-O6-C7 80°; C3-O6-C7-C8 -4°; C7-C8-C9-C10 158° | 3.5